Calculated positions (Å), relaxed molecules. Atoms in the order of the SMILES, hydrogens last

atom x y z
N1 -0.341 -1.036 2.232
C2 -0.376 0.190 1.681
O3 -0.881 1.169 2.193
C4 0.317 0.336 0.332
C5 0.731 -0.906 -0.447
O6 1.080 -1.978 -0.017
N7 0.699 -0.555 -1.779
C8 0.136 0.693 -2.028
O9 0.108 1.249 -3.090
C10 -0.439 1.163 -0.701
Br11 -2.323 0.682 -0.764
H12 -0.742 -1.154 3.145
H13 0.146 -1.789 1.775
H14 1.254 0.864 0.546
H15 1.023 -1.163 -2.513
H16 -0.392 2.236 -0.567

Bonds of each atom but hydrogen, with their lengths:
N1: C2 1.345, H12 1.004, H13 1.006
C2: N1 1.345, O3 1.215, C4 1.524
O3: C2 1.215
C4: C2 1.524, C5 1.523, C10 1.524, H14 1.097
C5: C4 1.523, O6 1.207, N7 1.378
O6: C5 1.207
N7: C5 1.378, C8 1.392, H15 1.007
C8: N7 1.392, O9 1.199, C10 1.521
O9: C8 1.199
C10: C4 1.524, C8 1.521, Br11 1.945, H16 1.082
Br11: C10 1.945

Double bonds: C2=O3, C5=O6, C8=O9

SMILES: NC(=O)[C@H]1C(=O)NC(=O)[C@H]1Br


atom x y z
C1 0.432 3.893 0.907
C2 0.411 2.417 1.211
O3 0.499 1.984 2.345
N4 0.272 1.599 0.126
C5 0.187 0.206 0.253
C6 0.072 -0.603 -0.805
N7 0.049 -2.000 -0.753
C8 0.014 -2.604 0.564
C9 -0.692 -2.643 -1.755
F10 -2.081 -2.528 -1.568
H11 1.298 4.336 1.391
H12 0.461 4.111 -0.160
H13 -0.459 4.346 1.338
H14 0.201 2.015 -0.785
H15 0.231 -0.130 1.275
H16 0.018 -0.199 -1.809
H17 0.013 -3.685 0.455
H18 -0.871 -2.302 1.131
H19 0.902 -2.309 1.122
H20 -0.479 -2.196 -2.724
H21 -0.476 -3.708 -1.757

Bonds of each atom but hydrogen, with their lengths:
C1: C2 1.507, H11 1.086, H12 1.089, H13 1.089
C2: C1 1.507, O3 1.217, N4 1.366
O3: C2 1.217
N4: C2 1.366, C5 1.401, H14 1.004
C5: N4 1.401, C6 1.337, H15 1.077
C6: C5 1.337, N7 1.398, H16 1.084
N7: C6 1.398, C8 1.449, C9 1.402
C8: N7 1.449, H17 1.086, H18 1.094, H19 1.089
C9: N7 1.402, F10 1.406, H20 1.088, H21 1.087
F10: C9 1.406

Double bonds: C2=O3, C5=C6

SMILES: CC(=O)N/C=C/N(C)CF


atom x y z
O1 -0.059 3.527 -1.290
B2 0.582 2.588 -0.530
O3 1.743 2.823 0.154
C4 -0.046 1.165 -0.438
C5 -1.235 0.853 -1.105
C6 -1.780 -0.423 -1.015
C7 -1.152 -1.408 -0.264
C8 0.041 -1.125 0.415
C9 0.770 -2.100 1.227
C10 0.474 -3.366 1.514
F11 -0.626 -3.990 1.062
C12 0.573 0.163 0.312
H13 0.364 4.385 -1.323
H14 2.097 3.707 0.071
H15 -1.728 1.614 -1.695
H16 -2.699 -0.656 -1.533
H17 -1.586 -2.393 -0.204
H18 1.691 -1.752 1.675
H19 1.081 -4.006 2.133
H20 1.495 0.394 0.832

Bonds of each atom but hydrogen, with their lengths:
O1: B2 1.368, H13 0.957
B2: O1 1.368, O3 1.368, C4 1.558
O3: B2 1.368, H14 0.956
C4: B2 1.558, C5 1.399, C12 1.396
C5: C4 1.399, C6 1.390, H15 1.082
C6: C5 1.390, C7 1.389, H16 1.080
C7: C6 1.389, C8 1.402, H17 1.078
C8: C7 1.402, C9 1.463, C12 1.397
C9: C8 1.463, C10 1.331, H18 1.082
C10: C9 1.331, F11 1.343, H19 1.078
F11: C10 1.343
C12: C4 1.396, C8 1.397, H20 1.083

Double bond: C9=C10
Aromatic bonds: C4:C5, C4:C12, C5:C6, C6:C7, C7:C8, C8:C12

SMILES: OB(O)c1cccc(/C=C\F)c1


atom x y z
O1 -3.062 -0.550 -0.130
C2 -2.467 0.490 -0.230
O3 -2.944 1.540 -0.924
C4 -1.106 0.774 0.367
N5 -0.760 -0.286 1.286
C6 0.664 -0.627 1.320
C7 1.249 -1.012 -0.018
C8 0.853 -2.193 -0.648
C9 1.351 -2.535 -1.898
C10 2.260 -1.696 -2.539
C11 2.663 -0.519 -1.922
C12 2.158 -0.181 -0.669
C13 -1.090 2.141 1.026
C14 -1.333 2.297 2.456
O15 -0.004 2.374 1.916
H16 -3.792 1.261 -1.291
H17 -0.422 0.821 -0.495
H18 -1.317 -1.099 1.054
H19 1.206 0.225 1.726
H20 0.772 -1.452 2.024
H21 0.147 -2.851 -0.154
H22 1.039 -3.455 -2.370
H23 2.650 -1.961 -3.511
H24 3.367 0.138 -2.414
H25 2.470 0.739 -0.188
H26 -1.310 2.971 0.364
H27 -1.723 3.237 2.824
H28 -1.521 1.409 3.042

Bonds of each atom but hydrogen, with their lengths:
O1: C2 1.202
C2: O1 1.202, O3 1.346, C4 1.513
O3: C2 1.346, H16 0.965
C4: C2 1.513, N5 1.445, C13 1.518, H17 1.101
N5: C4 1.445, C6 1.465, H18 1.012
C6: N5 1.465, C7 1.510, H19 1.088, H20 1.090
C7: C6 1.510, C8 1.396, C12 1.393
C8: C7 1.396, C9 1.388, H21 1.084
C9: C8 1.388, C10 1.393, H22 1.080
C10: C9 1.393, C11 1.389, H23 1.080
C11: C10 1.389, C12 1.393, H24 1.081
C12: C7 1.393, C11 1.393, H25 1.084
C13: C4 1.518, C14 1.459, O15 1.423, H26 1.084
C14: C13 1.459, O15 1.437, H27 1.082, H28 1.080
O15: C13 1.423, C14 1.437

Double bond: O1=C2
Aromatic bonds: C7:C8, C7:C12, C8:C9, C9:C10, C10:C11, C11:C12

SMILES: O=C(O)[C@H](NCc1ccccc1)[C@H]1CO1


atom x y z
N1 0.834 1.605 -2.730
C2 0.931 1.558 -1.580
C3 1.028 1.469 -0.123
C4 -0.070 0.575 0.450
Cl5 0.088 0.626 2.235
C6 0.014 -0.857 -0.043
C7 -1.132 -1.714 0.434
F8 -2.325 -1.182 -0.037
H9 2.006 1.070 0.145
H10 0.949 2.470 0.298
H11 -1.049 0.992 0.227
H12 0.955 -1.303 0.286
H13 0.009 -0.841 -1.134
H14 -1.190 -1.739 1.521
H15 -1.045 -2.728 0.048

Bonds of each atom but hydrogen, with their lengths:
N1: C2 1.155
C2: N1 1.155, C3 1.463
C3: C2 1.463, C4 1.527, H9 1.090, H10 1.089
C4: C3 1.527, Cl5 1.793, C6 1.517, H11 1.087
Cl5: C4 1.793
C6: C4 1.517, C7 1.508, H12 1.092, H13 1.091
C7: C6 1.508, F8 1.389, H14 1.089, H15 1.088
F8: C7 1.389

Triple bond: N1#C2

SMILES: N#CC[C@H](Cl)CCF


atom x y z
C1 -2.849 -1.222 0.405
O2 -1.428 -1.040 0.470
C3 -0.854 -0.754 -0.698
O4 -1.438 -0.689 -1.750
C5 0.642 -0.546 -0.573
N6 1.356 -0.463 -1.621
C7 1.236 -0.362 0.784
S8 0.825 1.298 1.389
C9 1.894 2.259 0.306
H10 -3.091 -2.044 -0.262
H11 -3.322 -0.313 0.043
H12 -3.160 -1.442 1.420
H13 0.750 -0.553 -2.440
H14 0.816 -1.057 1.506
H15 2.315 -0.479 0.732
H16 2.941 2.045 0.511
H17 1.692 3.307 0.517
H18 1.676 2.051 -0.740

Bonds of each atom but hydrogen, with their lengths:
C1: O2 1.434, H10 1.086, H11 1.087, H12 1.084
O2: C1 1.434, C3 1.332
C3: O2 1.332, O4 1.205, C5 1.516
O4: C3 1.205
C5: C3 1.516, N6 1.271, C7 1.493
N6: C5 1.271, H13 1.023
C7: C5 1.493, S8 1.814, H14 1.087, H15 1.087
S8: C7 1.814, C9 1.800
C9: S8 1.800, H16 1.088, H17 1.088, H18 1.089

Double bonds: C3=O4, C5=N6

SMILES: COC(=O)C(=N)CSC


atom x y z
C1 -0.935 -3.750 1.802
O2 0.198 -2.932 1.498
C3 -0.107 -1.764 0.898
O4 -1.241 -1.439 0.643
C5 1.132 -1.007 0.629
C6 1.196 0.186 0.021
C7 0.094 1.020 -0.514
C8 0.238 1.545 -1.967
C9 -0.372 2.882 -1.498
C10 0.042 2.504 -0.061
H11 -1.610 -3.228 2.475
H12 -1.472 -4.006 0.892
H13 -0.534 -4.639 2.274
H14 2.041 -1.487 0.964
H15 2.189 0.612 -0.102
H16 -0.870 0.544 -0.372
H17 1.289 1.665 -2.231
H18 -0.268 0.988 -2.751
H19 -1.455 2.882 -1.609
H20 0.029 3.802 -1.919
H21 1.042 2.872 0.170
H22 -0.629 2.750 0.759

Bonds of each atom but hydrogen, with their lengths:
C1: O2 1.430, H11 1.087, H12 1.087, H13 1.083
O2: C1 1.430, C3 1.348
C3: O2 1.348, O4 1.207, C5 1.477
O4: C3 1.207
C5: C3 1.477, C6 1.341, H14 1.081
C6: C5 1.341, C7 1.482, H15 1.087
C7: C6 1.482, C8 1.552, C10 1.552, H16 1.084
C8: C7 1.552, C9 1.543, H17 1.090, H18 1.087
C9: C8 1.543, C10 1.542, H19 1.089, H20 1.088
C10: C7 1.552, C9 1.542, H21 1.090, H22 1.088

Double bonds: C3=O4, C5=C6

SMILES: COC(=O)/C=C\C1CCC1


atom x y z
C1 2.315 0.307 2.538
C2 1.050 0.017 2.217
C3 0.431 -1.309 2.551
C4 0.166 0.943 1.468
C5 0.493 2.403 1.244
C6 0.595 1.454 0.113
O7 -0.367 1.593 -0.887
C8 -0.701 0.453 -1.566
C9 -1.691 0.595 -2.537
C10 -2.095 -0.507 -3.273
C11 -1.519 -1.757 -3.051
C12 -0.533 -1.886 -2.085
C13 -0.115 -0.787 -1.335
H14 2.937 -0.419 3.041
H15 2.760 1.266 2.314
H16 0.057 -1.799 1.650
H17 1.143 -1.969 3.040
H18 -0.425 -1.170 3.213
H19 -0.892 0.723 1.528
H20 -0.345 3.082 1.227
H21 1.406 2.796 1.665
H22 1.578 1.156 -0.233
H23 -2.128 1.570 -2.695
H24 -2.865 -0.391 -4.023
H25 -1.836 -2.613 -3.627
H26 -0.074 -2.848 -1.905
H27 0.654 -0.906 -0.587

Bonds of each atom but hydrogen, with their lengths:
C1: C2 1.337, H14 1.080, H15 1.081
C2: C1 1.337, C3 1.501, C4 1.483
C3: C2 1.501, H16 1.092, H17 1.087, H18 1.091
C4: C2 1.483, C5 1.513, C6 1.510, H19 1.082
C5: C4 1.513, C6 1.480, H20 1.079, H21 1.079
C6: C4 1.510, C5 1.480, O7 1.395, H22 1.084
O7: C6 1.395, C8 1.368
C8: O7 1.368, C9 1.394, C13 1.391
C9: C8 1.394, C10 1.385, H23 1.080
C10: C9 1.385, C11 1.394, H24 1.081
C11: C10 1.394, C12 1.386, H25 1.079
C12: C11 1.386, C13 1.395, H26 1.081
C13: C8 1.391, C12 1.395, H27 1.079

Double bond: C1=C2
Aromatic bonds: C8:C9, C8:C13, C9:C10, C10:C11, C11:C12, C12:C13

SMILES: C=C(C)[C@H]1C[C@@H]1Oc1ccccc1